# Computed bond lengths and angles (isolated molecules, atoms numbered as in the SMILES, hydrogens last)

## CC(=O)N/C=C/CN

bond: length (Å)
C1-C2: 1.507
C2=O3: 1.215
C2-N4: 1.371
N4-C5: 1.395
C5=C6: 1.334
C6-C7: 1.493
C7-N8: 1.464

angle: value (degrees)
C1-C2-O3: 122.5
C1-C2-N4: 115.1
O3-C2-N4: 122.4
C2-N4-C5: 122.5
N4-C5-C6: 124.0
C5-C6-C7: 122.5
C6-C7-N8: 109.8

## CC(=O)N/C=C\CN

bond: length (Å)
C1-C2: 1.508
C2=O3: 1.216
C2-N4: 1.369
N4-C5: 1.389
C5=C6: 1.339
C6-C7: 1.503
C7-N8: 1.472

angle: value (degrees)
C1-C2-O3: 122.4
C1-C2-N4: 114.8
O3-C2-N4: 122.8
C2-N4-C5: 122.2
N4-C5-C6: 124.0
C5-C6-C7: 125.4
C6-C7-N8: 112.0